**Tautomers, computed (isolated molecules, 298.15 K, from a machine-learned potential, ±0.011 eV)**

tautomer A	tautomer B	ΔH (A to B) (eV)	ΔG (A to B) (eV)	B at equilibrium (%)
O=CC#CO	O=C=CC=O	-1.619	-1.585	>99
O=C(O)CC#CO	O=C=CCC(=O)O	-1.330	-1.283	>99
OC#CC=C(O)O	O=C=CCC(=O)O	-2.110	-2.110	>99
O=C=CC=C(O)O	O=C=CCC(=O)O	-0.969	-0.949	>99
OC#CCF	O=C=CCF	-1.422	-1.394	>99
OC#CCO	O=C=CCO	-1.393	-1.359	>99
OC#CCl	O=C=CCl	-1.391	-1.389	>99
OC#CF	O=C=CF	-1.548	-1.540	>99